Computed heats of reaction (isolated molecules, 298.15 K, from a machine-learned potential, ±2 kJ/mol):

reaction	type	heat of reaction (kJ/mol)
CC(C)CC(C)CS + C → CC(C)CC(C)C + CS	exchange of groups with methane	16
CC(C)CC(C)CS + ClCl → CC(C)C(Cl)C(C)CS + Cl	chlorination of a saturated carbon	-134
CC(CBr)CBr + N → CC(CN)CBr + Br	exchange of bromine for amino	22
CC(CBr)CBr + C → CBr + CC(C)CBr	exchange of groups with methane	19
CC(CBr)CC(=O)O + CO → COC(=O)CC(C)CBr + O	esterification with methanol	-21
CC(CBr)CC(=O)O + ClCl → CC(Cl)(CBr)CC(=O)O + Cl	chlorination of a saturated carbon	-125
CC(CBr)CC(N)=O + C → CCC(N)=O + CCCBr	exchange of groups with methane	24
CC(CBr)CC(N)=O + ClCl → CC(CBr)C(Cl)C(N)=O + Cl	chlorination of a saturated carbon	-116